Conformers (calculated, gas phase, atoms numbered as in the SMILES, hydrogens last, from a machine-learned potential, ±0.1 kcal/mol)

NC(=O)[C@H]1C[C@H](C(=O)O)OC1=O

conformer	shape	energy above the lowest (kcal/mol)
1	H13-N1-C2-O3 -8°; N1-C2-C4-C5 -163°; C5-C6-C7-O8 -83°; C6-C7-O9-H19 -176°; hydrogen bond N1-H···O12 2.07 Å	0.00
2	H13-N1-C2-O3 -164°; N1-C2-C4-C5 -163°; C5-C6-C7-O8 97°; C6-C7-O9-H19 178°; hydrogen bond N1-H···O12 2.07 Å	0.68
3	H13-N1-C2-O3 -164°; N1-C2-C4-C5 -166°; C5-C6-C7-O8 50°; C6-C7-O9-H19 1°; hydrogen bond N1-H···O12 2.11 Å	2.15
4	H13-N1-C2-O3 -8°; N1-C2-C4-C5 -172°; C5-C6-C7-O8 18°; C6-C7-O9-H19 -179°; hydrogen bond N1-H···O12 2.29 Å	2.28

NC(=O)[C@H]1C[C@@H](C(=O)O)OC1=O

conformer	shape	energy above the lowest (kcal/mol)
1	H13-N1-C2-O3 -8°; N1-C2-C4-C5 -160°; C5-C6-C7-O8 99°; C6-C7-O9-H19 176°; hydrogen bond N1-H···O12 2.04 Å	0.00
2	H13-N1-C2-O3 -8°; N1-C2-C4-C5 -162°; C5-C6-C7-O8 -93°; C6-C7-O9-H19 -177°; hydrogen bond N1-H···O12 2.06 Å	0.01
3	H13-N1-C2-O3 -8°; N1-C2-C4-C5 -161°; C5-C6-C7-O8 -66°; C6-C7-O9-H19 3°; hydrogen bond N1-H···O12 2.07 Å	0.71

NC(=O)[C@H]1C[C@H](C(N)=O)OC1=O

conformer	shape	energy above the lowest (kcal/mol)
1	H13-N1-C2-O3 -9°; N1-C2-C4-C5 -165°; C5-C6-C7-N8 -125°; C6-C7-N8-H19 -7°; hydrogen bond N1-H···O12 2.08 Å	0.00
2	H13-N1-C2-O3 -166°; N1-C2-C4-C5 -173°; C5-C6-C7-N8 -115°; C6-C7-N8-H19 -7°	0.54

NC(=O)[C@H]1C[C@H](C=O)C(=O)O1

conformer	shape	energy above the lowest (kcal/mol)
1	H12-N1-C2-O3 6°; N1-C2-C4-C5 -124°; C5-C6-C7-O8 8°	0.00
2	H12-N1-C2-O3 176°; N1-C2-C4-C5 -119°; C5-C6-C7-O8 1°	0.34
3	H12-N1-C2-O3 174°; N1-C2-C4-C5 -125°; C5-C6-C7-O8 116°	1.65